## Computed isomers (gas phase, 298.15 K)

### C11H17N3O4 (±3 kJ/mol)

isomer: ΔH relative to the lowest isomer listed (kJ/mol)
- CO[C@]1(O)CCC[C@H](NC(=O)c2ncc[nH]2)CO1: 0
- CC(=O)OCCCOC(=O)C[C@H](C)c1cn[nH]n1: 29
- CC(=O)[C@](C)(n1cncn1)[C@@]1(CO)OCC[C@H]1O: 124
- CC(=O)c1[nH]c(C(C)(C)C)nc1OCC[N+](=O)[O-]: 257

### C11H23N3O (±1 kJ/mol)

- CN([C@H]1CCCC[C@@H]1NO)[C@@H]1CCCN1: 0
- CN([C@H]1CCCN1)[C@H]1CCCC[C@@H]1NO: 14
- CN([C@H]1CCCN1)[C@H]1CCCC[C@H]1NO: 23
- CN([C@H]1CCCC[C@H]1NO)[C@@H]1CCCN1: 27

### C8H11F3 (±0.9 kJ/mol)

- FC(F)(F)C/C=C/CC1CC1: 0
- FC(F)(F)C/C=C\CC1CC1: 5